# Electron affinities of radicals (computed, gas phase, 298.15 K, ±0.5 kcal/mol)

radical: anion, electron affinity (kcal/mol)
- [O]C(=O)c1coc(C2CC2)n1: O=C([O-])c1coc(C2CC2)n1, 82.8
- [O]C(=O)c1coc(-c2ccccc2)n1: O=C([O-])c1coc(-c2ccccc2)n1, 85.6
- [O]C(=O)c1coc(C(F)(F)F)n1: O=C([O-])c1coc(C(F)(F)F)n1, 93.5